Isomers (computed, isolated molecules, 298.15 K)

C9H14N2O4S2 (±1.1 kJ/mol)

isomer: enthalpy above the lowest of these (kJ/mol)
NS(=O)(=O)[C@H]1CCCO[C@H]1OCc1ccns1: 18.2
NS(=O)(=O)[C@H]1CCCO[C@@H]1OCc1ccns1: 0.0

C13H23NO3S (±1.2 kJ/mol)

O=C([C@H]1CCC[C@H](S)OC1)[C@@H]1CCCC[C@H]1NO: 21.1
O=C([C@H]1CCC[C@H](S)OC1)[C@H]1CCCC[C@H]1NO: 12.5
O=C([C@H]1CCC[C@@H](S)OC1)[C@H]1CCCC[C@H]1NO: 9.0
O=C([C@H]1CCC[C@H](S)OC1)[C@H]1CCCC[C@@H]1NO: 0.0

C14H15NOS (±1.1 kJ/mol)

N#C[C@H]1CCS[C@H](CC(=O)c2ccccc2)C1: 1.4
N#C[C@H]1CCS[C@@H](CC(=O)c2ccccc2)C1: 0.0

C12H18FNO4 (±1.2 kJ/mol)

COC(=O)[C@H]1CCCO[C@H](F)[C@H](CCO)[C@@H]1C#N: 10.0
COC(=O)[C@H]1CCCO[C@H](F)[C@@H](CCO)[C@@H]1C#N: 3.4
COC(=O)[C@H]1CCCO[C@H](F)[C@@H](CCO)[C@H]1C#N: 1.8
COC(=O)[C@H]1CCCO[C@@H](F)[C@H](CCO)[C@H]1C#N: 0.0

C9H12BrN (±2 kJ/mol)

CN(C)c1cccc(CBr)c1: 63.0
CC(C)(C)c1cccc(Br)n1: 9.8
Nc1ccc(CCCBr)cc1: 0.0

C8H15NO2 (±0.9 kJ/mol)

CCC/C(=N/CC(C)=O)OC: 15.5
CCC/C(=N\CC(C)=O)OC: 0.0